**Proton affinities (computed, isolated molecules, 298.15 K, ±0.02 eV)**

OCc1coc(-c2ccccc2)n1:

{"ion_formed": "OCc1coc(-c2ccccc2)[nH+]1", "atom": "N", "proton_affinity_ev": 9.683}

OCc1coc(C(F)(F)F)n1:

{"ion_formed": "OCc1coc(C(F)(F)F)[nH+]1", "atom": "N", "proton_affinity_ev": 8.906}
{"ion_formed": "[OH2+]Cc1coc(C(F)(F)F)n1", "atom": "O", "proton_affinity_ev": 8.125}

OCc1coc(Cl)n1:

{"ion_formed": "OCc1coc(Cl)[nH+]1", "atom": "N", "proton_affinity_ev": 9.153}

OCc1coc(F)n1:

{"ion_formed": "OCc1coc(F)[nH+]1", "atom": "N", "proton_affinity_ev": 8.939}
{"ion_formed": "[OH2+]Cc1coc(F)n1", "atom": "O", "proton_affinity_ev": 8.180}

OCc1coc(O)n1:

{"ion_formed": "OCc1coc(O)[nH+]1", "atom": "N", "proton_affinity_ev": 9.366}
{"ion_formed": "OCc1coc([OH2+])n1", "atom": "O", "proton_affinity_ev": 6.854}

OCc1coc(S)n1:

{"ion_formed": "OCc1coc(S)[nH+]1", "atom": "N", "proton_affinity_ev": 9.405}
{"ion_formed": "OCc1coc([SH2+])n1", "atom": "S", "proton_affinity_ev": 7.558}